Calculated conformers (gas phase, atoms numbered as in the SMILES, hydrogens last, from a machine-learned potential, ±0.4 kJ/mol)

**CN[C@H]1NCN[C@@H]1/C=N/O**

{"conformer": "1", "shape": "C1-N2-C3-N4 72°; N6-C7-C8-N9 -12°; C8-N9-O10-H22 -178°; hydrogen bond N6-H···N9 2.20 Å", "energy_above_the_lowest_kj_per_mol": 0.0}
{"conformer": "2", "shape": "C1-N2-C3-N4 73°; N6-C7-C8-N9 128°; C8-N9-O10-H22 178°", "energy_above_the_lowest_kj_per_mol": 4.2}
{"conformer": "3", "shape": "C1-N2-C3-N4 173°; N6-C7-C8-N9 133°; C8-N9-O10-H22 178°", "energy_above_the_lowest_kj_per_mol": 5.0}
{"conformer": "4", "shape": "C1-N2-C3-N4 172°; N6-C7-C8-N9 -137°; C8-N9-O10-H22 -178°", "energy_above_the_lowest_kj_per_mol": 7.2}
{"conformer": "5", "shape": "C1-N2-C3-N4 175°; N6-C7-C8-N9 -4°; C8-N9-O10-H22 -180°", "energy_above_the_lowest_kj_per_mol": 8.3}

**O=S(=O)(Nc1cnc2[nH]cnc2c1)[C@H]1C[C@H](NO)CCC[C@@H]1F**

{"conformer": "1", "shape": "O1-S2-N4-C5 52°; S2-N4-C5-C6 119°; O1-S2-C14-C15 45°; C15-C16-N17-O18 169°; C16-N17-O18-H34 127°", "energy_above_the_lowest_kj_per_mol": 0.0}
{"conformer": "2", "shape": "O1-S2-N4-C5 175°; S2-N4-C5-C6 28°; O1-S2-C14-C15 -73°; C15-C16-N17-O18 75°; C16-N17-O18-H34 -134°", "energy_above_the_lowest_kj_per_mol": 3.4}
{"conformer": "3", "shape": "O1-S2-N4-C5 49°; S2-N4-C5-C6 -71°; O1-S2-C14-C15 49°; C15-C16-N17-O18 -69°; C16-N17-O18-H34 127°", "energy_above_the_lowest_kj_per_mol": 5.9}
{"conformer": "4", "shape": "O1-S2-N4-C5 179°; S2-N4-C5-C6 -71°; O1-S2-C14-C15 -87°; C15-C16-N17-O18 179°; C16-N17-O18-H34 -121°", "energy_above_the_lowest_kj_per_mol": 14.2}
{"conformer": "5", "shape": "O1-S2-N4-C5 160°; S2-N4-C5-C6 -76°; O1-S2-C14-C15 -88°; C15-C16-N17-O18 54°; C16-N17-O18-H34 116°", "energy_above_the_lowest_kj_per_mol": 18.8}